**Electron affinities of radicals, calculated (isolated molecules, 298.15 K, ±2 kJ/mol)**

radical: anion, electron affinity (kJ/mol)
- C=CC1CCC[C]1C(=O)OC: C=CC1CCC[C-]1C(=O)OC, 146